Conformers (calculated, gas phase, atoms numbered as in the SMILES, hydrogens last, from a machine-learned potential, ±0.1 kcal/mol)

**O=C(/C=C(\O)C(F)(F)F)CF**

conformer: shape | relative energy (kcal/mol)
1: O1-C2-C3-C4 0°; C3-C4-O5-H13 0°; C3-C4-C6-F7 1°; O1-C2-C10-F11 -180°; hydrogen bond O5-H···O1 1.68 Å | 0.00
2: O1-C2-C3-C4 0°; C3-C4-O5-H13 0°; C3-C4-C6-F7 -120°; O1-C2-C10-F11 1°; hydrogen bond O5-H···O1 1.70 Å | 1.97

**O=C(/C=C(/O)C(F)(F)F)Cc1ccccc1**

1: O1-C2-C3-C4 0°; C3-C4-O5-H18 -179°; C3-C4-C6-F7 -63°; O1-C2-C10-C11 -116°; C2-C10-C11-C12 59° | 0.00
2: O1-C2-C3-C4 -12°; C3-C4-O5-H18 175°; C3-C4-C6-F7 -172°; O1-C2-C10-C11 -114°; C2-C10-C11-C12 -120° | 0.02
3: O1-C2-C3-C4 8°; C3-C4-O5-H18 -175°; C3-C4-C6-F7 -69°; O1-C2-C10-C11 -114°; C2-C10-C11-C12 -119° | 0.03
4: O1-C2-C3-C4 -6°; C3-C4-O5-H18 176°; C3-C4-C6-F7 -174°; O1-C2-C10-C11 113°; C2-C10-C11-C12 -57° | 0.04
5: O1-C2-C3-C4 11°; C3-C4-O5-H18 -174°; C3-C4-C6-F7 53°; O1-C2-C10-C11 -120°; C2-C10-C11-C12 -119° | 0.06

**O=C(/C=C(/O)C(F)F)CC(F)(F)F**

1: O1-C2-C3-C4 -8°; C3-C4-O5-H15 173°; C3-C4-C6-F7 -157°; O1-C2-C9-C10 109°; C2-C9-C10-F11 -53° | 0.00
2: O1-C2-C3-C4 -5°; C3-C4-O5-H15 173°; C3-C4-C6-F7 -156°; O1-C2-C9-C10 -106°; C2-C9-C10-F11 175° | 0.33
3: O1-C2-C3-C4 -5°; C3-C4-O5-H15 173°; C3-C4-C6-F7 89°; O1-C2-C9-C10 0°; C2-C9-C10-F11 61° | 0.67

**O=C(/C=C(\O)C(F)F)CC(F)(F)F**

1: O1-C2-C3-C4 -1°; C3-C4-O5-H15 1°; C3-C4-C6-F7 -114°; O1-C2-C9-C10 107°; C2-C9-C10-F11 -174°; hydrogen bond O5-H···O1 1.68 Å | 0.00
2: O1-C2-C3-C4 0°; C3-C4-O5-H15 1°; C3-C4-C6-F7 -112°; O1-C2-C9-C10 3°; C2-C9-C10-F11 179°; hydrogen bond O5-H···O1 1.69 Å | 0.66
3: O1-C2-C3-C4 0°; C3-C4-O5-H15 0°; C3-C4-C6-F7 -122°; O1-C2-C9-C10 0°; C2-C9-C10-F11 61°; hydrogen bond O5-H···O1 1.71 Å | 2.20